**Calculated conformers (gas phase, atoms numbered as in the SMILES, hydrogens last, ±0.1 kcal/mol)**

**CN(C)[C@]12CCCC[C@@H]1OCCC2**

conformer: shape | relative energy (kcal/mol)
1: C1-N2-C4-C5 171°; N2 on C4 axial; C13 on C4 equatorial; O10 on C9 equatorial; N2 on C4 axial; C5 on C4 equatorial; C8 on C9 equatorial | 0.00
2: C1-N2-C4-C5 98°; N2 on C4 axial; C13 on C4 equatorial; O10 on C9 equatorial; N2 on C4 axial; C5 on C4 equatorial; C8 on C9 equatorial | 1.89
3: C1-N2-C4-C5 174° | 3.83
4: C1-N2-C4-C5 -72° | 6.53

**N#Cc1cncnc1NS(=O)(=O)[C@H]1CNCC[C@H]1C(N)=O**

1: N7-C8-N9-S10 23°; C8-N9-S10-O11 44°; N9-S10-C13-C14 -163°; C17-C18-C19-N20 127°; C18-C19-N20-H34 175°; S10 on C13 equatorial; C19 on C18 axial; hydrogen bond N20-H···O12 1.91 Å | 0.00
2: N7-C8-N9-S10 -127°; C8-N9-S10-O11 125°; N9-S10-C13-C14 -167°; C17-C18-C19-N20 45°; C18-C19-N20-H34 172°; hydrogen bond N9-H···O21 2.22 Å; hydrogen bond N20-H···N15 2.05 Å | 1.13
3: N7-C8-N9-S10 -61°; C8-N9-S10-O11 -64°; N9-S10-C13-C14 -49°; C17-C18-C19-N20 -98°; C18-C19-N20-H34 -17°; S10 on C13 equatorial; C19 on C18 axial; hydrogen bond N9-H···O21 1.88 Å | 1.95
4: N7-C8-N9-S10 -118°; C8-N9-S10-O11 -26°; N9-S10-C13-C14 74°; C17-C18-C19-N20 -141°; C18-C19-N20-H34 -18°; S10 on C13 equatorial; C19 on C18 axial | 2.89
5: N7-C8-N9-S10 -107°; C8-N9-S10-O11 -179°; N9-S10-C13-C14 72°; C17-C18-C19-N20 -141°; C18-C19-N20-H34 -169°; S10 on C13 equatorial; C19 on C18 axial | 2.94